# Geometry, computed (isolated molecules, Å, at the energy minimum)

## CCO[C@H]1CCCC[C@@H]2NCCC[C@H]21, C12H23NO

Rotational constants (GHz): 0.801, 0.580, 0.374

37
CCO[C@H]1CCCC[C@@H]2NCCC[C@H]21
H 3.92 1.74 2.63
H -0.12 -3.04 2.25
H 1.63 0.97 2.08
H -2.02 1.63 -0.47
C 0.77 0.43 -1.88
C 0.44 -1.37 0.99
H 3.97 0.17 1.80
H -0.52 0.51 1.33
N -2.40 -1.05 0.75
C 2.27 1.38 1.30
H 1.37 -1.15 1.50
H -2.39 1.47 -2.98
H 2.01 2.44 1.18
C -1.51 -0.47 -0.25
C 0.74 0.77 -0.40
C -0.21 -0.09 0.46
C -0.29 1.19 -2.68
H -1.25 -1.24 -1.00
H -0.19 2.25 -2.44
H -3.27 0.51 -0.97
C -2.19 0.68 -0.99
H -2.59 -2.74 1.95
H 0.69 -2.02 0.14
H -1.91 -0.21 -2.91
H 0.41 1.82 -0.31
H 0.68 -0.65 -2.04
H -0.07 1.09 -3.74
H -3.31 -1.20 0.33
H 4.37 1.65 0.92
C -1.74 0.77 -2.45
C -0.54 -2.09 1.92
C -1.88 -2.32 1.25
H 1.75 0.72 -2.25
H -1.74 -3.04 0.43
O 2.08 0.71 0.07
H -0.69 -1.48 2.81
C 3.73 1.23 1.69

## CCO[C@H]1CCCC[C@@H]2NCCC[C@@H]21, C12H23NO

Rotational constants (GHz): 0.851, 0.597, 0.404

37
CCO[C@H]1CCCC[C@@H]2NCCC[C@@H]21
H -1.69 0.84 -2.63
C -0.87 -0.70 -1.58
C 1.17 0.81 2.53
H -0.14 -0.68 -3.58
H -3.48 0.36 1.09
O 0.58 -0.28 1.85
H -2.48 -1.76 0.35
H -1.57 -1.50 -1.90
H -3.51 -0.12 -1.30
H 0.37 0.92 0.20
H -1.93 1.18 0.95
H -1.60 -1.16 1.75
C 1.96 -0.53 -0.12
H 1.70 -0.39 4.23
C -2.80 0.64 -0.93
H 0.11 0.37 4.35
H 0.72 1.33 -2.17
C 1.14 0.52 4.01
H 1.57 1.34 4.57
H -0.16 -2.05 -0.09
C 2.39 0.20 -1.39
C 0.29 -0.72 -2.57
H -3.26 1.62 -1.08
H 2.82 1.17 -1.12
N -1.54 0.60 -1.65
H 1.76 0.63 -3.39
H 1.94 -1.61 -0.30
H 0.61 1.72 2.30
C -0.53 -1.02 -0.12
C 1.29 0.43 -2.42
H 0.81 -1.68 -2.50
H 2.71 -0.37 0.65
H 2.20 0.97 2.19
C 0.59 -0.13 0.44
C -1.82 -0.96 0.70
C -2.54 0.37 0.54
H 3.20 -0.37 -1.85